Computed isomers (isolated molecules, 298.15 K, ±0.4 kcal/mol)

C19H28N2O2

isomer	enthalpy above the lowest of these (kcal/mol)
CC(C)(C)N[C@H]1CC[C@H](C(=O)Oc2ccncc2)[C@H]2CCC[C@@H]21	0.0
CC(C)(C)N[C@H]1CC[C@H](C(=O)Oc2ccncc2)[C@@H]2CCC[C@@H]21	0.4
CC(C)(C)N[C@H]1CC[C@H](C(=O)Oc2ccncc2)[C@H]2CCC[C@H]21	1.5
CC(C)(C)N[C@H]1CC[C@H](C(=O)Oc2ccncc2)[C@@H]2CCC[C@H]21	2.6

C4H10N2O4

isomer	enthalpy above the lowest of these (kcal/mol)
COC(CN)(OC)[N+](=O)[O-]	0.0
NCCOCOC[N+](=O)[O-]	2.1